Reaction energies (calculated, gas phase, 298.15 K, ±2 to 5 kJ/mol):

reaction,type,ΔH (kJ/mol)
O=[N+]([O-])C1NCCCS1 + 3 [H][H] -> NC1NCCCS1 + 2 O,reduction of the nitro group with hydrogen,-451
O=[N+]([O-])C1NCCCS1 + ClCl -> O=[N+]([O-])C1(Cl)NCCCS1 + Cl,chlorination of a saturated carbon,-106
O=[N+]([O-])C1NCCO1 + ClCl -> O=[N+]([O-])C1NC(Cl)CO1 + Cl,chlorination of a saturated carbon,-133
O=[N+]([O-])C1NCCO1 + ClCl -> O=[N+]([O-])C1NCC(Cl)O1 + Cl,chlorination of a saturated carbon,-135
O=[N+]([O-])C1SC1C=NO + [H][H] -> O=[N+]([O-])C1SC1CNO,hydrogenation of the C=N bond,-67
O=[N+]([O-])C1SC1C=NO + ClCl -> O=[N+]([O-])C1(Cl)SC1C=NO + Cl,chlorination of a saturated carbon,-91
O=[N+]([O-])C1SCC1O + ClCl -> O=[N+]([O-])C1(Cl)SCC1O + Cl,chlorination of a saturated carbon,-103
O=[N+]([O-])C1SCC1O -> O=[N+]([O-])C1=CCS1 + O,loss of water,72
O=[N+]([O-])COc1c(C(F)(F)F)nsc1Br + Cl -> O=[N+]([O-])COc1c(C(F)(F)F)nsc1Cl + Br,exchange of bromine for chlorine,9
O=[N+]([O-])COc1c(C(F)(F)F)nsc1Br + 3 [H][H] -> NCOc1c(C(F)(F)F)nsc1Br + 2 O,reduction of the nitro group with hydrogen,-476
O=[N+]([O-])Cc1ccnc2nccc(Oc3ncsn3)c12 + O[N+](=O)[O-] -> O=[N+]([O-])Cc1c([N+](=O)[O-])cnc2nccc(Oc3ncsn3)c12 + O,nitration of the aromatic ring with nitric acid,-97
O=[N+]([O-])Cc1ccnc2nccc(Oc3ncsn3)c12 + ClCl -> O=[N+]([O-])Cc1c(Cl)cnc2nccc(Oc3ncsn3)c12 + Cl,chlorination of the aromatic ring,-114
O=[N+]([O-])Cn1cccn1 + ClCl -> O=[N+]([O-])C(Cl)n1cccn1 + Cl,chlorination of a saturated carbon,-95
O=[N+]([O-])Cn1cccn1 + O[N+](=O)[O-] -> O=[N+]([O-])Cn1cc([N+](=O)[O-])cn1 + O,nitration of the aromatic ring with nitric acid,-108